**Conformers (computed, isolated molecules, atoms numbered as in the SMILES, hydrogens last, ±0.1 kcal/mol)**

O=S(=O)(N[C@H]1CC[C@H](OCc2ccncn2)C1)c1ccccc1

conformer: shape | relative energy (kcal/mol)
1: O1-S2-N4-C5 151°; S2-N4-C5-C6 72°; C7-C8-O9-C10 77°; C8-O9-C10-C11 177°; O9-C10-C11-C12 0° | 0.00
2: O1-S2-N4-C5 32°; S2-N4-C5-C6 162°; C7-C8-O9-C10 77°; C8-O9-C10-C11 176°; O9-C10-C11-C12 -5° | 0.33
3: O1-S2-N4-C5 30°; S2-N4-C5-C6 163°; C7-C8-O9-C10 83°; C8-O9-C10-C11 80°; O9-C10-C11-C12 16° | 0.58
4: O1-S2-N4-C5 151°; S2-N4-C5-C6 70°; C7-C8-O9-C10 174°; C8-O9-C10-C11 -76°; O9-C10-C11-C12 -20° | 0.65
5: O1-S2-N4-C5 -178°; S2-N4-C5-C6 159°; C7-C8-O9-C10 176°; C8-O9-C10-C11 89°; O9-C10-C11-C12 -151° | 0.95

O=S(=O)(N[C@H]1CC[C@@H](OCc2ccncn2)C1)c1ccccc1

1: O1-S2-N4-C5 47°; S2-N4-C5-C6 87°; C7-C8-O9-C10 -77°; C8-O9-C10-C11 176°; O9-C10-C11-C12 10°; hydrogen bond N4-H···O9 2.15 Å | 0.00
2: O1-S2-N4-C5 177°; S2-N4-C5-C6 148°; C7-C8-O9-C10 -84°; C8-O9-C10-C11 170°; O9-C10-C11-C12 -21°; hydrogen bond N4-H···O9 2.13 Å | 0.45
3: O1-S2-N4-C5 -77°; S2-N4-C5-C6 77°; C7-C8-O9-C10 -173°; C8-O9-C10-C11 -162°; O9-C10-C11-C12 -133°; hydrogen bond N4-H···N16 2.15 Å | 1.19
4: O1-S2-N4-C5 33°; S2-N4-C5-C6 164°; C7-C8-O9-C10 -168°; C8-O9-C10-C11 81°; O9-C10-C11-C12 15°; hydrogen bond N4-H···O9 2.13 Å | 1.53
5: O1-S2-N4-C5 32°; S2-N4-C5-C6 169°; C7-C8-O9-C10 175°; C8-O9-C10-C11 52°; O9-C10-C11-C12 -125°; hydrogen bond N4-H···O9 2.19 Å | 3.02

O=S(=O)(N[C@H]1CC[C@H](S(=O)(=O)c2cccnc2)C1)c1cnsc1

1: O1-S2-N4-C5 -54°; S2-N4-C5-C6 143°; C7-C8-S9-O10 59°; C8-S9-C12-C13 105°; O1-S2-C19-C20 30° | 0.00
2: O1-S2-N4-C5 -57°; S2-N4-C5-C6 142°; C7-C8-S9-O10 -56°; C8-S9-C12-C13 -102°; O1-S2-C19-C20 -161° | 1.18
3: O1-S2-N4-C5 57°; S2-N4-C5-C6 172°; C7-C8-S9-O10 67°; C8-S9-C12-C13 -83°; O1-S2-C19-C20 163° | 1.60
4: O1-S2-N4-C5 56°; S2-N4-C5-C6 106°; C7-C8-S9-O10 63°; C8-S9-C12-C13 -84°; O1-S2-C19-C20 166° | 2.45
5: O1-S2-N4-C5 -175°; S2-N4-C5-C6 168°; C7-C8-S9-O10 172°; C8-S9-C12-C13 82°; O1-S2-C19-C20 -167° | 2.47